## Isomers, computed (gas phase, 298.15 K)

### C14H19N5O3S (±0.014 eV)

isomer	relative enthalpy (eV)
O=S(=O)(c1ncc2nonc2n1)[C@@H]1CC[C@@H]2CCC[C@@H]2CNC1	0.119
O=S(=O)(c1ncc2nonc2n1)[C@@H]1CC[C@H]2CCC[C@H]2CNC1	0.102
O=S(=O)(c1ncc2nonc2n1)[C@@H]1CC[C@H]2CCC[C@@H]2CNC1	0.043
O=S(=O)(c1ncc2nonc2n1)[C@@H]1CC[C@@H]2CCC[C@H]2CNC1	0.000

### C3H5BrSi (±0.011 eV)

isomer	relative enthalpy (eV)
[SiH3]C1=C[C@@H]1Br	2.020
[SiH3]C=C=CBr	1.492
[SiH3]C#CCBr	1.264
C#CC[SiH2]Br	0.000

### C6H7NO3 (±0.009 eV)

isomer	relative enthalpy (eV)
N#CC[C@@H](O)/C=C\C(=O)O	0.040
N#CC[C@@H](O)/C=C/C(=O)O	0.000

### C11H12N2 (±0.01 eV)

isomer	relative enthalpy (eV)
N#CC[C@@H]1C[C@H]1c1ccc(N)cc1	0.008
N#CC[C@@H]1C[C@@H]1c1ccc(N)cc1	0.000

### C11H16N10O2 (±0.04 eV)

isomer	relative enthalpy (eV)
CC(C)/C=C/c1cc(NO)nnc1NC(=O)n1nnnc1NN	1.727
CCOc1cc(N[C@@H](Oc2nnn[nH]2)N(C)c2c[nH]cn2)[nH]n1	0.000

### C12H23NO (±0.01 eV)

isomer	relative enthalpy (eV)
CCO[C@@]12CCCCCC[C@@H]1CCN2	0.054
CCO[C@@]12CCCCCC[C@H]1CCN2	0.000

### C9H6F3NO (±0.03 eV)

isomer	relative enthalpy (eV)
CC#Cc1ncccc1OC(F)(F)F	2.104
Oc1c[nH]c2cc(C(F)(F)F)ccc12	0.249
Oc1cccc2cc(C(F)(F)F)[nH]c12	0.110
Oc1cc2cccc(C(F)(F)F)c2[nH]1	0.026
Oc1ccc2c(C(F)(F)F)c[nH]c2c1	0.000

### C8H14O3S (±0.01 eV)

isomer	relative enthalpy (eV)
COC(=O)[C@@H]1CCC[C@H](SC)O1	0.039
COC(=O)[C@@H]1CCC[C@@H](SC)O1	0.000